Enthalpies of homolysis (computed, isolated molecules, 298.15 K, machine-learned potential, ±0.5 kcal/mol):

**CCc1ccc(C(N)=O)nn1**

bond	radicals formed	enthalpy of homolysis (kcal/mol)
C-C	[CH3] + [CH2]c1ccc(C(N)=O)nn1	79.5
C-H	C[CH]c1ccc(C(N)=O)nn1 + [H]	87.9
C-C	CCc1cc[c]nn1 + N[C]=O	101.7
C-C	[CH2]C + NC(=O)c1cc[c]nn1	101.7
C-H	[CH2]Cc1ccc(C(N)=O)nn1 + [H]	101.8
C-N	CCc1ccc([C]=O)nn1 + [NH2]	106.0
C-H	CCc1[c]cc(C(N)=O)nn1 + [H]	111.4
C-H	CCc1c[c]c(C(N)=O)nn1 + [H]	114.2
N-H	CCc1ccc(C([NH])=O)nn1 + [H]	116.7

**CN(C)c1csc(-c2ccccc2)n1**

bond	radicals formed	enthalpy of homolysis (kcal/mol)
C-N	[CH3] + C[N]c1csc(-c2ccccc2)n1	69.7
C-H	[CH2]N(C)c1csc(-c2ccccc2)n1 + [H]	91.7
C-N	C[N]C + [c]1csc(-c2ccccc2)n1	100.0
C-H	CN(C)c1[c]sc(-c2ccccc2)n1 + [H]	110.3
C-H	CN(C)c1csc(-c2[c]cccc2)n1 + [H]	112.5
C-H	CN(C)c1csc(-c2c[c]ccc2)n1 + [H]	112.9
C-H	CN(C)c1csc(-c2cc[c]cc2)n1 + [H]	113.0
C-C	CN(C)c1cs[c]n1 + [c]1ccccc1	119.4

**N#Cc1cncc([N+](=O)[O-])c1**

bond	radicals formed	enthalpy of homolysis (kcal/mol)
C-N	N#Cc1c[c]cnc1 + O=[N+][O-]	69.7
C-H	N#Cc1[c]ncc([N+](=O)[O-])c1 + [H]	109.7
C-H	N#Cc1cn[c]c([N+](=O)[O-])c1 + [H]	110.2
C-H	N#Cc1[c]c([N+](=O)[O-])cnc1 + [H]	117.3
C-C	[C]#N + O=[N+]([O-])c1c[c]cnc1	130.7

**CSC1OC1C**

bond	radicals formed	enthalpy of homolysis (kcal/mol)
C-S	[CH3] + CC1OC1[S]	73.0
C-S	C[S] + CC1[CH]O1	78.6
C-H	[CH2]SC1OC1C + [H]	95.1
C-C	CSC1[CH]O1 + [CH3]	96.5
C-H	CS[C]1OC1C + [H]	98.5
C-H	[CH2]C1OC1SC + [H]	99.8
C-H	CSC1O[C]1C + [H]	101.7

**COCCOCC(=O)O**

bond	radicals formed	enthalpy of homolysis (kcal/mol)
C-O	COCC[O] + [CH2]C(=O)O	81.2
C-O	[CH3] + [O]CCOCC(=O)O	85.7
C-C	[CH2]OC + [CH2]OCC(=O)O	86.3
C-O	C[O] + [CH2]COCC(=O)O	88.1
C-O	[CH2]COC + [O]CC(=O)O	88.9
C-C	[CH2]OCCOC + O=[C]O	89.4
C-H	COCCO[CH]C(=O)O + [H]	90.2
C-H	CO[CH]COCC(=O)O + [H]	95.0
C-H	COC[CH]OCC(=O)O + [H]	96.1
C-H	[CH2]OCCOCC(=O)O + [H]	98.4
C-O	COCCOC[C]=O + [OH]	109.3
O-H	COCCOCC([O])=O + [H]	110.1

**Fc1ncccc1S**

bond	radicals formed	enthalpy of homolysis (kcal/mol)
S-H	Fc1ncccc1[S] + [H]	82.5
C-S	Fc1[c]cccn1 + [SH]	89.4
C-H	Fc1n[c]ccc1S + [H]	109.6
C-H	Fc1ncc[c]c1S + [H]	113.5
C-H	Fc1nc[c]cc1S + [H]	114.6
C-F	[F] + Sc1[c]nccc1	125.9

**CC(C)c1cccc([N+](=O)[O-])n1**

bond	radicals formed	enthalpy of homolysis (kcal/mol)
C-N	CC(C)c1ccc[c]n1 + O=[N+][O-]	66.7
C-C	[CH3] + C[CH]c1cccc([N+](=O)[O-])n1	77.1
C-H	C[C](C)c1cccc([N+](=O)[O-])n1 + [H]	86.0
C-C	C[CH]C + O=[N+]([O-])c1ccc[c]n1	100.5
C-H	[CH2]C(C)c1cccc([N+](=O)[O-])n1 + [H]	102.4
C-H	CC(C)c1c[c]cc([N+](=O)[O-])n1 + [H]	112.9
C-H	CC(C)c1[c]ccc([N+](=O)[O-])n1 + [H]	113.9
C-H	CC(C)c1cc[c]c([N+](=O)[O-])n1 + [H]	115.5

**CC(C)(C)CC(O)COS(C)(=O)=O**

bond	radicals formed	enthalpy of homolysis (kcal/mol)
C-S	CC(C)(C)CC(O)CO[S](=O)=O + [CH3]	79.0
O-S	CC(C)(C)CC(O)C[O] + C[S](=O)=O	81.3
C-C	[CH2]C(C)(C)C + CS(=O)(=O)OC[CH]O	82.4
C-C	[CH3] + C[C](C)CC(O)COS(C)(=O)=O	85.4
C-C	C[C](C)C + [CH2]C(O)COS(C)(=O)=O	85.8
C-C	CC(C)(C)C[CH]O + [CH2]OS(C)(=O)=O	87.8
C-H	CC(C)(C)C[C](O)COS(C)(=O)=O + [H]	89.3
C-O	[CH2]C(O)CC(C)(C)C + CS([O])(=O)=O	90.3
C-O	CC(C)(C)C[CH]COS(C)(=O)=O + [OH]	94.8
C-H	CC(C)(C)[CH]C(O)COS(C)(=O)=O + [H]	99.6
C-H	CC(C)(C)CC(O)[CH]OS(C)(=O)=O + [H]	100.5
C-H	[CH2]C(C)(C)CC(O)COS(C)(=O)=O + [H]	102.4
C-H	[CH2]S(=O)(=O)OCC(O)CC(C)(C)C + [H]	104.6
O-H	CC(C)(C)CC([O])COS(C)(=O)=O + [H]	107.1